Dissociation curves (calculated, isolated molecules, molecules kept rigid in the shapes that they have in contact, zero with the same shapes far apart, ±0.004 eV):

**C=CN(C)CF and F (hydrogen fluoride), F···H**

distance (Å): interaction energy (eV)
1.31: -0.021
1.51: -0.290
1.71: -0.343
1.91: -0.317
2.11: -0.269
2.41: -0.197
2.71: -0.141
3.21: -0.081
3.71: -0.049
4.71: -0.019
5.71: -0.009
7.71: -0.003

**O=C[C@@H](O)Cl and Fc1ccccc1 (fluorobenzene), Cl···C**

3.18: -0.083
3.38: -0.185
3.58: -0.208
3.78: -0.196
3.98: -0.171
4.28: -0.129
4.58: -0.094
5.08: -0.054
5.58: -0.032
6.58: -0.013
7.58: -0.006
9.58: -0.001

**c1cnoc1 and N (ammonia), N···N**

2.75: -0.083
2.95: -0.164
3.15: -0.182
3.35: -0.172
3.55: -0.151
3.85: -0.117
4.15: -0.088
4.65: -0.055
5.15: -0.035
6.15: -0.016
7.15: -0.009
9.15: -0.004

**N#CCC=N and Fc1ccccc1 (fluorobenzene), C···C**

2.96: -0.114
3.16: -0.209
3.36: -0.230
3.56: -0.217
3.76: -0.192
4.06: -0.150
4.36: -0.115
4.86: -0.073
5.36: -0.047
6.36: -0.022
7.36: -0.012
9.36: -0.005

**NC(=O)C=S and CN(C)C (trimethylamine), H···N**

1.50: -0.177
1.70: -0.409
1.90: -0.461
2.10: -0.434
2.30: -0.377
2.60: -0.284
2.90: -0.206
3.40: -0.119
3.90: -0.070
4.90: -0.028
5.90: -0.012
7.90: -0.004

**CC(=S)CCl and Br (hydrogen bromide), S···Br**

3.42: -0.098
3.62: -0.177
3.82: -0.194
4.02: -0.183
4.22: -0.161
4.52: -0.123
4.82: -0.090
5.32: -0.052
5.82: -0.030
6.82: -0.011
7.82: -0.003
9.82: -0.001